**Isomers (computed, gas phase, 298.15 K)**

C10H14N2O (±0.01 eV)

isomer: enthalpy above the lowest of these (eV)
- NCC/C(O)=C/c1ccc(N)cc1: 0.000
- NCC/C(O)=C\c1ccc(N)cc1: 0.100

C13H16N6O3SSi (±0.015 eV)

- C#Cc1ncnn1/C=C/C(=O)n1nc([Si](C)(C)C)nc1S(C)(=O)=O: 0.000
- C#Cc1ncnn1/C=C\C(=O)n1nc([Si](C)(C)C)nc1S(C)(=O)=O: 0.153

C4H8Cl2OS (±0.008 eV)

- C[S@@](=O)[C@@H](Cl)CCCl: 0.000
- C[S@@](=O)[C@H](Cl)CCCl: 0.031

C12H12O2 (±0.03 eV)

- CCc1cc2ccc(C(C)=O)cc2o1: 0.000
- CCc1ccc2cc(C(C)=O)oc2c1: 0.123
- CC(C)c1cc2ccc(C=O)cc2o1: 0.183
- CC(C)c1ccc2cc(C=O)oc2c1: 0.407
- Cc1ccc(-c2ccc(CO)o2)cc1: 0.583
- CCc1ccc(Oc2ccccc2)o1: 1.006
- COc1ccc2cc(C3CC3)oc2c1: 1.565
- COc1cc2ccc(C3CC3)cc2o1: 1.571

C8H16P2 (±0.02 eV)

- CP(C)C1=C[C@@H](P(C)C)C1: 0.000
- CP(C)[C@H]1[C@H]2[C@@H](P(C)C)[C@@H]12: 0.976

C14H18BrN3O2S (±0.013 eV)

- CN(C)c1ccc(OC(=O)[C@@H]2C[C@@H]3SCC[C@@H]3[C@H]2Br)nn1: 0.000
- CN(C)c1ccc(OC(=O)[C@@H]2C[C@@H]3SCC[C@@H]3[C@@H]2Br)nn1: 0.083
- CN(C)c1ccc(OC(=O)[C@@H]2C[C@@H]3SCC[C@H]3[C@H]2Br)nn1: 0.331
- CN(C)c1ccc(OC(=O)[C@@H]2C[C@H]3SCC[C@@H]3[C@@H]2Br)nn1: 0.353